## Calculated conformers of C[C@@H]1C[C@H]2C[C@@]2(Cl)C1 (isolated molecules, atoms numbered as in the SMILES, hydrogens last, from a machine-learned potential, ±0.4 kJ/mol)

conformer	shape	ΔE (kJ/mol)
1	differs in other angles	0.0
2	differs in other angles	15.2